# Torsional profiles, computed (isolated molecules, the rest relaxed at each angle, atoms numbered as in the SMILES, hydrogens last, machine-learned potential, ±0.4 kJ/mol)

## C#CCc1ccc(OC)cc1

C6-C7-O8-C9 angle (degrees): torsional energy (kJ/mol)
- 0: 0
- 30: 4
- 60: 11
- 90: 12
- 120: 11
- 150: 5
- 180: 0
- 210: 5
- 240: 11
- 270: 12
- 300: 11
- 330: 4

## F/C=C/CCl

C2-C3-C4-Cl5 angle (degrees): torsional energy (kJ/mol)
- 0: 4
- 30: 8
- 60: 11
- 90: 4
- 120: 0
- 150: 7
- 180: 15
- 210: 7
- 240: 0
- 270: 4
- 300: 11
- 330: 8

## C1OC[C@@H]([C@@H]2CO2)O1

C3-C4-C5-C6 angle (degrees): torsional energy (kJ/mol)
- 0: 3
- 30: 0
- 60: 9
- 90: 10
- 120: 4
- 150: 5
- 180: 17
- 210: 21
- 240: 8
- 270: 3
- 300: 9
- 330: 13